## Electron affinities of radicals, calculated (gas phase, 298.15 K, ±3 kJ/mol)

radical: anion; electron affinity (kJ/mol)
- Cn1cnc(C[O])c1: Cn1cnc(C[O-])c1; 176.9
- [CH2]S(=O)(=O)c1cc(C(Cc2nncn2C)[Si](C)(C)C)cs1: [CH2-]S(=O)(=O)c1cc(C(Cc2nncn2C)[Si](C)(C)C)cs1; 268.1
- Cn1nc(C([O])=O)c(N)c1C(=O)O: Cn1nc(C(=O)[O-])c(N)c1C(=O)O; 382.9
- Cn1nc(C(=O)O)c([NH])c1C(=O)O: Cn1nc(C(=O)O)c([NH-])c1C(=O)O; 266.5
- Cn1nc(CN)c([S])c1C(C)(C)C: Cn1nc(CN)c([S-])c1C(C)(C)C; 212.5
- Cn1nc([O])c2c1C(S(C)(=O)=O)CC(C=NO)C2: Cn1nc([O-])c2c1C(S(C)(=O)=O)CC(C=NO)C2; 239.2
- Cn1nc(O)c2c1[C](S(C)(=O)=O)CC(C=NO)C2: Cn1nc(O)c2c1[C-](S(C)(=O)=O)CC(C=NO)C2; 225.7
- [CH2]S(=O)(=O)C1CC(C=NO)Cc2c(O)nn(C)c21: [CH2-]S(=O)(=O)C1CC(C=NO)Cc2c(O)nn(C)c21; 257.4
- Cn1nc(O)c2c1C(S(C)(=O)=O)CC(C=N[O])C2: Cn1nc(O)c2c1C(S(C)(=O)=O)CC(C=N[O-])C2; 193.8